## Effects of one substituent (calculated, isolated molecules)

### Length of the C-C bond

substituent: molecule, length of the C-C bond (Å)
carboxy: CCCC(=S)OCC(=O)O, 1.498
ethynyl: C#CCOC(=S)CCC, 1.499
methylsulfonyl: CCCC(=S)OCS(C)(=O)=O, 1.499
H: CCCC(=S)OC, 1.499
4-nitrophenyl: CCCC(=S)OCc1ccc([N+](=O)[O-])cc1, 1.500
4-(trifluoromethyl)phenyl: CCCC(=S)OCc1ccc(C(F)(F)F)cc1, 1.501
dimethylphosphino: CCCC(=S)OCP(C)C, 1.503
benzyl: CCCC(=S)OCCc1ccccc1, 1.504

### Length of the C:N bond

substituent: molecule, length of the C:N bond (Å)
methoxy: COc1cc(Cl)no1, 1.305
dimethylamino: CN(C)c1cc(Cl)no1, 1.305
tert-butyl: CC(C)(C)c1cc(Cl)no1, 1.305
isopropyl: CC(C)c1cc(Cl)no1, 1.305
ethyl: CCc1cc(Cl)no1, 1.305
amino: Nc1cc(Cl)no1, 1.305
methyl: Cc1cc(Cl)no1, 1.305
cyclopropyl: Clc1cc(C2CC2)on1, 1.305
benzyl: Clc1cc(Cc2ccccc2)on1, 1.305
acetoxy: CC(=O)Oc1cc(Cl)no1, 1.305
aminomethyl: NCc1cc(Cl)no1, 1.306
hydroxymethyl: OCc1cc(Cl)no1, 1.306
acetamido: CC(=O)Nc1cc(Cl)no1, 1.306
mercapto: Sc1cc(Cl)no1, 1.306
H: Clc1ccon1, 1.306
vinyl: C=Cc1cc(Cl)no1, 1.306
methylthio: CSc1cc(Cl)no1, 1.307
phenyl: Clc1cc(-c2ccccc2)on1, 1.307
hydroxy: Oc1cc(Cl)no1, 1.307
chloro: Clc1cc(Cl)on1, 1.307
bromo: Clc1cc(Br)on1, 1.307
trifluoromethyl: FC(F)(F)c1cc(Cl)no1, 1.307
fluoro: Fc1cc(Cl)no1, 1.307
ethynyl: C#Cc1cc(Cl)no1, 1.308
methylsulfonyl: CS(=O)(=O)c1cc(Cl)no1, 1.308
cyano: N#Cc1cc(Cl)no1, 1.308
carbamoyl: NC(=O)c1cc(Cl)no1, 1.309
methoxycarbonyl: COC(=O)c1cc(Cl)no1, 1.310
carboxy: O=C(O)c1cc(Cl)no1, 1.310
acetyl: CC(=O)c1cc(Cl)no1, 1.310
nitro: O=[N+]([O-])c1cc(Cl)no1, 1.311
formyl: O=Cc1cc(Cl)no1, 1.311

2-hydroxyethyl: OCCc1ccno1, 1.305
dimethylamino: CN(C)c1ccno1, 1.306
chloromethyl: ClCc1ccno1, 1.306
cyanomethyl: N#CCc1ccno1, 1.306
methoxy: COc1ccno1, 1.306
trimethylsilyl: C[Si](C)(C)c1ccno1, 1.306
tert-butyl: CC(C)(C)c1ccno1, 1.306
acetamido: CC(=O)Nc1ccno1, 1.306
methyl: Cc1ccno1, 1.306
trifluoromethoxy: FC(F)(F)Oc1ccno1, 1.306
methoxymethyl: COCc1ccno1, 1.306
benzyl: c1ccc(Cc2ccno2)cc1, 1.306
aminomethyl: NCc1ccno1, 1.306
ethyl: CCc1ccno1, 1.307
hydroxymethyl: OCc1ccno1, 1.307
cyclobutyl: c1cc(C2CCC2)on1, 1.307
2-oxopropyl: CC(=O)Cc1ccno1, 1.307
phenoxy: c1ccc(Oc2ccno2)cc1, 1.307
H: c1cnoc1, 1.307
trifluoromethyl: FC(F)(F)c1ccno1, 1.307
dimethylphosphino: CP(C)c1ccno1, 1.307
isopropenyl: C=C(C)c1ccno1, 1.307
carboxymethyl: O=C(O)Cc1ccno1, 1.307
4-methoxyphenyl: COc1ccc(-c2ccno2)cc1, 1.307
2-thienyl: c1csc(-c2ccno2)c1, 1.307
4-fluorophenyl: Fc1ccc(-c2ccno2)cc1, 1.307
2-furyl: c1coc(-c2ccno2)c1, 1.308
4-(trifluoromethyl)phenyl: FC(F)(F)c1ccc(-c2ccno2)cc1, 1.308
4-aminophenyl: Nc1ccc(-c2ccno2)cc1, 1.308
vinyl: C=Cc1ccno1, 1.308
4-nitrophenyl: O=[N+]([O-])c1ccc(-c2ccno2)cc1, 1.308
chloro: Clc1ccno1, 1.308
methylsulfonyl: CS(=O)(=O)c1ccno1, 1.308
dihydroxyboryl: OB(O)c1ccno1, 1.308
propynyl: CC#Cc1ccno1, 1.308
difluoromethyl: FC(F)c1ccno1, 1.308
methoxycarbonyl: COC(=O)c1ccno1, 1.310
carboxy: O=C(O)c1ccno1, 1.310
nitro: O=[N+]([O-])c1ccno1, 1.311
formyl: O=Cc1ccno1, 1.311